Proton affinities of CCCCCCN(C)C, computed (isolated molecules, 298.15 K, ±2 kJ/mol):

ion formed: atom | proton affinity (kJ/mol)
CCCCCC[NH+](C)C: N | 971